# Conformers of CC(=O)[C@@]1(NN)[C@H](N)C[C@H]1Cl (computed, isolated molecules, atoms numbered as in the SMILES, hydrogens last, ±0.4 kJ/mol)

conformer	shape	ΔE (kJ/mol)
1	C1-C2-C4-N5 31°; C2-C4-N5-N6 64°; C4-N5-N6-H16 -153°; C4-C7-N8-H19 -145°	0.00
2	C1-C2-C4-N5 -159°; C2-C4-N5-N6 -71°; C4-N5-N6-H16 -160°; C4-C7-N8-H19 174°; hydrogen bond N6-H···O3 2.27 Å	7.00
3	C1-C2-C4-N5 33°; C2-C4-N5-N6 -169°; C4-N5-N6-H16 -29°; C4-C7-N8-H19 -163°; hydrogen bond N6-H···N8 2.18 Å	10.87
4	C1-C2-C4-N5 51°; C2-C4-N5-N6 47°; C4-N5-N6-H16 166°; C4-C7-N8-H19 166°; hydrogen bond N6-H···N8 2.22 Å	14.14
5	C1-C2-C4-N5 94°; C2-C4-N5-N6 -47°; C4-N5-N6-H16 -151°; C4-C7-N8-H19 94°	14.64